**Conformers, computed (gas phase, atoms numbered as in the SMILES, hydrogens last, machine-learned potential, ±0.1 kcal/mol)**

**O=N[C@@H](CCCO)C(F)(F)F**

{"conformer": "1", "shape": "O1-N2-C3-C4 102°; N2-C3-C4-C5 -65°; C3-C4-C5-C6 -58°; C4-C5-C6-O7 -52°; C5-C6-O7-H19 -177°", "energy_above_the_lowest_kcal_per_mol": 0.00}
{"conformer": "2", "shape": "O1-N2-C3-C4 102°; N2-C3-C4-C5 -73°; C3-C4-C5-C6 -178°; C4-C5-C6-O7 -61°; C5-C6-O7-H19 -178°", "energy_above_the_lowest_kcal_per_mol": 0.42}
{"conformer": "3", "shape": "O1-N2-C3-C4 101°; N2-C3-C4-C5 -74°; C3-C4-C5-C6 179°; C4-C5-C6-O7 -60°; C5-C6-O7-H19 -68°", "energy_above_the_lowest_kcal_per_mol": 0.64}
{"conformer": "4", "shape": "O1-N2-C3-C4 94°; N2-C3-C4-C5 179°; C3-C4-C5-C6 57°; C4-C5-C6-O7 53°; C5-C6-O7-H19 178°", "energy_above_the_lowest_kcal_per_mol": 0.75}
{"conformer": "5", "shape": "O1-N2-C3-C4 106°; N2-C3-C4-C5 -69°; C3-C4-C5-C6 -176°; C4-C5-C6-O7 -177°; C5-C6-O7-H19 -65°", "energy_above_the_lowest_kcal_per_mol": 1.33}

**SC1=C[C@@H]1S**

{"conformer": "1", "shape": "H6-S1-C2-C3 179°; C3-C4-S5-H9 -31°", "energy_above_the_lowest_kcal_per_mol": 0.00}
{"conformer": "2", "shape": "H6-S1-C2-C3 180°; C3-C4-S5-H9 -158°", "energy_above_the_lowest_kcal_per_mol": 0.16}
{"conformer": "3", "shape": "H6-S1-C2-C3 -180°; C3-C4-S5-H9 98°", "energy_above_the_lowest_kcal_per_mol": 0.37}
{"conformer": "4", "shape": "H6-S1-C2-C3 0°; C3-C4-S5-H9 86°", "energy_above_the_lowest_kcal_per_mol": 0.65}

**CC[C@@H]1C[C@H]2[C@@H](CN)CN[C@H]2CCN1**

{"conformer": "1", "shape": "C1-C2-C3-C4 -68°; C5-C6-C7-N8 55°; C6-C7-N8-H27 164°; hydrogen bond N8-H···N10 2.21 Å", "energy_above_the_lowest_kcal_per_mol": 0.00}
{"conformer": "2", "shape": "C1-C2-C3-C4 -174°; C5-C6-C7-N8 -178°; C6-C7-N8-H27 -173°", "energy_above_the_lowest_kcal_per_mol": 0.37}
{"conformer": "3", "shape": "C1-C2-C3-C4 -178°; C5-C6-C7-N8 -173°; C6-C7-N8-H27 -62°", "energy_above_the_lowest_kcal_per_mol": 0.53}
{"conformer": "4", "shape": "C1-C2-C3-C4 -70°; C5-C6-C7-N8 -178°; C6-C7-N8-H27 -171°", "energy_above_the_lowest_kcal_per_mol": 0.69}
{"conformer": "5", "shape": "C1-C2-C3-C4 65°; C5-C6-C7-N8 -58°; C6-C7-N8-H27 -60°", "energy_above_the_lowest_kcal_per_mol": 0.78}

**CCC[C@@H](Br)CCC(C)C**

{"conformer": "1", "shape": "C1-C2-C3-C4 177°; C2-C3-C4-Br5 64°; C3-C4-C6-C7 172°; C4-C6-C7-C8 177°; C6-C7-C8-C9 -176°", "energy_above_the_lowest_kcal_per_mol": 0.00}
{"conformer": "2", "shape": "C1-C2-C3-C4 177°; C2-C3-C4-Br5 -70°; C3-C4-C6-C7 60°; C4-C6-C7-C8 172°; C6-C7-C8-C9 63°", "energy_above_the_lowest_kcal_per_mol": 0.39}
{"conformer": "3", "shape": "C1-C2-C3-C4 -175°; C2-C3-C4-Br5 169°; C3-C4-C6-C7 173°; C4-C6-C7-C8 -173°; C6-C7-C8-C9 174°", "energy_above_the_lowest_kcal_per_mol": 0.58}
{"conformer": "4", "shape": "C1-C2-C3-C4 177°; C2-C3-C4-Br5 -72°; C3-C4-C6-C7 60°; C4-C6-C7-C8 -179°; C6-C7-C8-C9 175°", "energy_above_the_lowest_kcal_per_mol": 0.68}
{"conformer": "5", "shape": "C1-C2-C3-C4 58°; C2-C3-C4-Br5 60°; C3-C4-C6-C7 173°; C4-C6-C7-C8 -177°; C6-C7-C8-C9 -64°", "energy_above_the_lowest_kcal_per_mol": 0.83}

**NC(=O)Cc1ccc(NS(=O)(=O)[C@@H]2CCCO2)cc1**

{"conformer": "1", "shape": "H20-N1-C2-O3 178°; N1-C2-C4-C5 0°; C2-C4-C5-C6 87°; C7-C8-N9-S10 65°; C8-N9-S10-O11 172°", "energy_above_the_lowest_kcal_per_mol": 0.00}
{"conformer": "2", "shape": "H20-N1-C2-O3 1°; N1-C2-C4-C5 -7°; C2-C4-C5-C6 -89°; C7-C8-N9-S10 -116°; C8-N9-S10-O11 -54°", "energy_above_the_lowest_kcal_per_mol": 0.05}
{"conformer": "3", "shape": "H20-N1-C2-O3 2°; N1-C2-C4-C5 15°; C2-C4-C5-C6 -93°; C7-C8-N9-S10 69°; C8-N9-S10-O11 175°", "energy_above_the_lowest_kcal_per_mol": 0.19}
{"conformer": "4", "shape": "H20-N1-C2-O3 10°; N1-C2-C4-C5 87°; C2-C4-C5-C6 60°; C7-C8-N9-S10 -114°; C8-N9-S10-O11 -54°", "energy_above_the_lowest_kcal_per_mol": 0.82}
{"conformer": "5", "shape": "H20-N1-C2-O3 174°; N1-C2-C4-C5 17°; C2-C4-C5-C6 85°; C7-C8-N9-S10 126°; C8-N9-S10-O11 179°", "energy_above_the_lowest_kcal_per_mol": 1.96}

**C=CCCCCC[N+](=O)[O-]**

{"conformer": "1", "shape": "C1-C2-C3-C4 118°; C2-C3-C4-C5 -67°; C3-C4-C5-C6 179°; C4-C5-C6-C7 -180°; C5-C6-C7-N8 -62°", "energy_above_the_lowest_kcal_per_mol": 0.00}
{"conformer": "2", "shape": "C1-C2-C3-C4 119°; C2-C3-C4-C5 -64°; C3-C4-C5-C6 -180°; C4-C5-C6-C7 -180°; C5-C6-C7-N8 62°", "energy_above_the_lowest_kcal_per_mol": 0.11}
{"conformer": "3", "shape": "C1-C2-C3-C4 124°; C2-C3-C4-C5 -57°; C3-C4-C5-C6 -59°; C4-C5-C6-C7 -177°; C5-C6-C7-N8 62°", "energy_above_the_lowest_kcal_per_mol": 0.13}
{"conformer": "4", "shape": "C1-C2-C3-C4 -120°; C2-C3-C4-C5 65°; C3-C4-C5-C6 -175°; C4-C5-C6-C7 -60°; C5-C6-C7-N8 -57°", "energy_above_the_lowest_kcal_per_mol": 0.19}
{"conformer": "5", "shape": "C1-C2-C3-C4 118°; C2-C3-C4-C5 177°; C3-C4-C5-C6 -177°; C4-C5-C6-C7 -62°; C5-C6-C7-N8 -58°", "energy_above_the_lowest_kcal_per_mol": 0.29}